## Conformers, calculated (gas phase, atoms numbered as in the SMILES, hydrogens last, ±0.1 kcal/mol)

### O=C[C@H]1N[C@@](Br)(C=O)[C@@H](NO)CS1

| conformer | shape | relative energy (kcal/mol) |
| --- | --- | --- |
| 1 | O1-C2-C3-N4 9°; N4-C5-C7-O8 -9°; C5-C9-N10-O11 -56°; C9-N10-O11-H20 -124°; C2 on C3 equatorial; Br6 on C5 axial; C7 on C5 equatorial; N10 on C9 axial | 0.00 |
| 2 | O1-C2-C3-N4 10°; N4-C5-C7-O8 -5°; C5-C9-N10-O11 -72°; C9-N10-O11-H20 130°; C2 on C3 equatorial; Br6 on C5 axial; C7 on C5 equatorial; N10 on C9 axial | 3.57 |
| 3 | O1-C2-C3-N4 -15°; N4-C5-C7-O8 149°; C5-C9-N10-O11 35°; C9-N10-O11-H20 99°; C2 on C3 equatorial; Br6 on C5 axial; C7 on C5 equatorial; N10 on C9 axial; hydrogen bond N10-H···O8 2.30 Å | 7.12 |
| 4 | O1-C2-C3-N4 -13°; N4-C5-C7-O8 143°; C5-C9-N10-O11 -125°; C9-N10-O11-H20 93°; C2 on C3 equatorial; Br6 on C5 axial; C7 on C5 equatorial; N10 on C9 axial | 7.69 |
| 5 | O1-C2-C3-N4 -12°; N4-C5-C7-O8 159°; C5-C9-N10-O11 -165°; C9-N10-O11-H20 118°; C2 on C3 equatorial; Br6 on C5 axial; C7 on C5 equatorial; N10 on C9 axial | 7.70 |

### O=C[C@H]1NCC[C@H]2NCN[C@H]12

| conformer | shape | relative energy (kcal/mol) |
| --- | --- | --- |
| 1 | O1-C2-C3-N4 12°; C2 on C3 equatorial; N8 on C7 equatorial; N10 on C11 equatorial | 0.00 |
| 2 | O1-C2-C3-N4 -18°; C2 on C3 equatorial; N8 on C7 equatorial; N10 on C11 equatorial | 0.63 |
| 3 | O1-C2-C3-N4 123°; C2 on C3 equatorial; N8 on C7 equatorial; N10 on C11 equatorial | 1.01 |
| 4 | O1-C2-C3-N4 129°; C2 on C3 equatorial; N8 on C7 equatorial; N10 on C11 equatorial | 2.47 |
| 5 | O1-C2-C3-N4 140°; C2 on C3 equatorial; N8 on C7 equatorial; N10 on C11 equatorial | 2.52 |

### O=C[C@H]1NCC[C@H]2NCN[C@@H]12

| conformer | shape | relative energy (kcal/mol) |
| --- | --- | --- |
| 1 | O1-C2-C3-N4 17°; C2 on C3 equatorial; N8 on C7 equatorial; N10 on C11 axial | 0.00 |
| 2 | O1-C2-C3-N4 -14°; C2 on C3 equatorial; N8 on C7 equatorial; N10 on C11 axial | 0.66 |
| 3 | O1-C2-C3-N4 166°; C2 on C3 equatorial; N8 on C7 equatorial; N10 on C11 axial | 2.44 |
| 4 | O1-C2-C3-N4 163°; C2 on C3 axial; N8 on C7 axial; N10 on C11 equatorial; hydrogen bond N10-H···O1 2.26 Å | 2.65 |
| 5 | O1-C2-C3-N4 159°; C2 on C3 equatorial; N8 on C7 equatorial; N10 on C11 axial | 2.94 |

### O=C[C@H]1O[C@H](C(F)(F)F)S[C@H]2C[C@H](C(F)(F)F)SCC[C@@H]12

| conformer | shape | relative energy (kcal/mol) |
| --- | --- | --- |
| 1 | O1-C2-C3-O4 -172°; O4-C5-C6-F7 165°; C12-C13-C14-F15 -63°; C2 on C3 equatorial; C6 on C5 axial; C12 on C11 equatorial; C20 on C21 axial | 0.00 |
| 2 | O1-C2-C3-O4 -5°; O4-C5-C6-F7 -74°; C12-C13-C14-F15 -62°; C2 on C3 equatorial; C6 on C5 axial; C12 on C11 equatorial; C20 on C21 axial | 2.08 |
| 3 | O1-C2-C3-O4 -169°; O4-C5-C6-F7 -68°; C12-C13-C14-F15 52° | 3.28 |
| 4 | O1-C2-C3-O4 -154°; O4-C5-C6-F7 -61°; C12-C13-C14-F15 52°; C2 on C3 axial; C6 on C5 equatorial; C12 on C11 axial; C20 on C21 equatorial | 4.22 |
| 5 | O1-C2-C3-O4 -12°; O4-C5-C6-F7 -54°; C12-C13-C14-F15 -63° | 5.63 |

### O=C[C@H]1O[C@H](C(F)(F)F)S[C@@H]2C[C@@H](C(F)(F)F)SCC[C@@H]12

| conformer | shape | relative energy (kcal/mol) |
| --- | --- | --- |
| 1 | O1-C2-C3-O4 -159°; O4-C5-C6-F7 -179°; C12-C13-C14-F15 -49° | 0.00 |
| 2 | O1-C2-C3-O4 -168°; O4-C5-C6-F7 -60°; C12-C13-C14-F15 -50° | 0.72 |
| 3 | O1-C2-C3-O4 -142°; O4-C5-C6-F7 59°; C12-C13-C14-F15 -59°; C2 on C3 axial; C6 on C5 equatorial; C12 on C11 equatorial; C20 on C21 equatorial | 2.13 |
| 4 | O1-C2-C3-O4 3°; O4-C5-C6-F7 -179°; C12-C13-C14-F15 69° | 2.43 |
| 5 | O1-C2-C3-O4 -7°; O4-C5-C6-F7 180°; C12-C13-C14-F15 -59°; C2 on C3 axial; C6 on C5 equatorial; C12 on C11 equatorial; C20 on C21 equatorial | 3.16 |

### O=C[C@H]1OCC[C@H]2CCCC[C@H]21

| conformer | shape | relative energy (kcal/mol) |
| --- | --- | --- |
| 1 | O1-C2-C3-O4 -177°; C2 on C3 equatorial; C8 on C7 equatorial; C11 on C12 axial; C6 on C7 axial; C3 on C12 equatorial | 0.00 |
| 2 | O1-C2-C3-O4 -1°; C2 on C3 equatorial; C8 on C7 equatorial; C11 on C12 axial; C6 on C7 axial; C3 on C12 equatorial | 2.25 |
| 3 | O1-C2-C3-O4 -15°; C2 on C3 axial; C8 on C7 axial; C11 on C12 equatorial; C6 on C7 equatorial; C3 on C12 axial | 5.61 |
| 4 | O1-C2-C3-O4 -173° | 5.64 |
| 5 | O1-C2-C3-O4 -175° | 5.74 |